**Computed heats of reaction (gas phase, 298.15 K, ±0.7 kcal/mol)**

| reaction | heat of reaction (kcal/mol) |
| --- | --- |
| CNc1ccc(C(C)C)cc1 + chlorine (ClCl) → CNc1ccc(C(C)C)cc1Cl + hydrogen chloride (Cl) | -31.2 |
| CNc1ccc(C(C)C)cc1 + nitric acid (O[N+](=O)[O-]) → CNc1ccc(C(C)C)cc1[N+](=O)[O-] + water (O) | -33.7 |
| CNc1ccc(C(C)C)cc1 + methane (C) → propane (CCC) + CNc1ccc(C)cc1 | 3.9 |
| CNc1ccc(C(C)C)cc1 + chlorine (ClCl) → CC(C)c1ccc(NCCl)cc1 + hydrogen chloride (Cl) | -32.7 |
| CNc1ccc(C(C)C)cc1 + nitric acid (O[N+](=O)[O-]) → CNc1ccc(C(C)C)c([N+](=O)[O-])c1 + water (O) | -28.9 |
| CNc1ccc(C(C)C)cc1 + chlorine (ClCl) → CNc1ccc(C(C)C)c(Cl)c1 + hydrogen chloride (Cl) | -30.0 |
| CNc1ccc(C(C)C)cc1 + chlorine (ClCl) → CNc1ccc(C(C)(C)Cl)cc1 + hydrogen chloride (Cl) | -31.9 |
| CNc1ccc(C(C)C)cc1 + methane (C) → ethane (CC) + CCc1ccc(NC)cc1 | 3.9 |
| CNc1ccc(C)c(CCC2CCCC(CN)C2O)c1N → CNc1ccc(C)c(CCC2C=C(CN)CCC2)c1N + water (O) | 12.8 |
| CNc1ccc(C)c(CCC2CCCC(CN)C2O)c1N + nitric acid (O[N+](=O)[O-]) → CNc1c([N+](=O)[O-])cc(C)c(CCC2CCCC(CN)C2O)c1N + water (O) | -27.8 |
| CNc1ccc(C)c(CCC2CCCC(CN)C2O)c1N + chlorine (ClCl) → CNc1ccc(C)c(CCC2CC(Cl)CC(CN)C2O)c1N + hydrogen chloride (Cl) | -27.7 |
| CNc1ccc(C)c(CCC2CCCC(CN)C2O)c1N → CNc1ccc(C)c(CCC2=CC(CN)CCC2)c1N + water (O) | 10.9 |
| CNc1ccc(C)c(CCC2CCCC(CN)C2O)c1N + chlorine (ClCl) → CNc1c(Cl)cc(C)c(CCC2CCCC(CN)C2O)c1N + hydrogen chloride (Cl) | -25.9 |
| CNc1ccc(C)c(CCC2CCCC(CN)C2O)c1N + chlorine (ClCl) → CNc1ccc(C)c(CCC2CCC(Cl)C(CN)C2O)c1N + hydrogen chloride (Cl) | -31.5 |
| CNc1ccc(C)c(CCC2CCCC(CN)C2O)c1N + chlorine (ClCl) → CNc1cc(Cl)c(C)c(CCC2CCCC(CN)C2O)c1N + hydrogen chloride (Cl) | -32.6 |
| CNc1ccc(C)c(CCC2CCCC(CN)C2O)c1N + methane (C) → methylamine (CN) + CNc1ccc(C)c(CCC2CCCC(C)C2O)c1N | 7.6 |
| CNc1ccc(C)cc1 + nitric acid (O[N+](=O)[O-]) → CNc1ccc(C)cc1[N+](=O)[O-] + water (O) | -33.6 |
| CNc1ccc(C)cc1 + chlorine (ClCl) → CNc1ccc(CCl)cc1 + hydrogen chloride (Cl) | -28.4 |
| CNc1ccc(C)cc1 + nitric acid (O[N+](=O)[O-]) → CNc1ccc(C)c([N+](=O)[O-])c1 + water (O) | -30.0 |
| CNc1ccc(C)cc1 + chlorine (ClCl) → CNc1ccc(C)c(Cl)c1 + hydrogen chloride (Cl) | -30.9 |
| CNc1ccc(C)cc1 + chlorine (ClCl) → Cc1ccc(NCCl)cc1 + hydrogen chloride (Cl) | -32.7 |
| CNc1ccc(C)cc1 + chlorine (ClCl) → CNc1ccc(C)cc1Cl + hydrogen chloride (Cl) | -31.1 |